Bonds broken and formed, calculated (isolated molecules, 298.15 K, bond dissociation enthalpies in kcal/mol, ±0.4 kcal/mol):

CC(C#N)N=O + [H][H] (hydrogen) → C (methane) + N#CCN=O
Broken: C-C in CC(C#N)N=O 60.5, H-H in [H][H] (hydrogen) 104.1
Formed: C-H in C (methane) 104.7, C-H in N#CCN=O 69.2
ΔH = 164.6 - 173.9 = -9.3 kcal/mol